Conformers of CC(C)(C)c1cccc2ccc(Br)cc12, computed (isolated molecules, atoms numbered as in the SMILES, hydrogens last, ±0.1 kcal/mol):

conformer,shape,energy above the lowest (kcal/mol)
1,C1-C2-C5-C6 -118°,0.00
2,C1-C2-C5-C6 -180°,4.61